A distorted molecule, computed positions (nm), relaxed positions (nm), forces (kJ/mol/nm, ±9) and work on the way back, half of force times distance (kJ/mol). Atoms in the order of the SMILES, hydrogens last

CC#CCC(=O)CS

atom  x (nm)   y (nm)   z (nm)   x0 (nm)  y0 (nm)  z0 (nm)  Fx (kJ/mol/nm)  Fy (kJ/mol/nm)  Fz (kJ/mol/nm)  work (kJ/mol)
C1    0.1941   -0.1677  0.1822   0.2018   -0.1801  0.1815   3611            -3302           3384            33.2
C2    0.1371   -0.1344  0.0658   0.1259   -0.1283  0.0680   -5101           3518            -5401           33.4
C3    0.0619   -0.0904  -0.0223  0.0640   -0.0867  -0.0268  479             -88             687             -1.2
C4    -0.0238  -0.0327  -0.1341  -0.0149  -0.0345  -0.1382  4460            -2495           -2215           26.6
C5    -0.1452  0.0317   -0.1026  -0.1419  0.0345   -0.0899  564             3602            4513            34.6
O6    -0.2523  -0.0042  -0.1328  -0.2509  0.0024   -0.1309  -2754           -852            -1358           -6.0
C7    -0.1312  0.1515   0.0049   -0.1255  0.1492   0.0072   3880            -415            366             12.0
S8    -0.0769  0.3210   -0.0747  -0.0746  0.2979   -0.0837  698             -1924           1788            15.0
H9    0.2536   -0.2561  0.1499   0.2695   -0.2589  0.1493   621             371             683             4.2
H10   0.1357   -0.2171  0.2580   0.1351   -0.2213  0.2569   -951            293             154             -0.4
H11   0.2599   -0.0978  0.2337   0.2610   -0.1013  0.2276   -32             185             -393            0.9
H12   -0.0494  -0.1150  -0.2056  -0.0444  -0.1139  -0.2063  319             502             513             0.9
H13   0.0439   0.0377   -0.1931  0.0439   0.0388   -0.1938  -825            -616            730             -0.6
H14   -0.2202  0.1606   0.0596   -0.2189  0.1665   0.0596   -1326           434             353             0.4
H15   -0.0451  0.1279   0.0884   -0.0454  0.1293   0.0781   -1903           361             -2226           12.0
H16   -0.1824  0.3035   -0.1425  -0.1851  0.3063   -0.1586  -1740           428             -1578           15.7

Sum of the work: 180.5 kJ/mol. Energy above the relaxed shape: 187.5 kJ/mol